Calculated positions (Å), relaxed molecules. Atoms in the order of the SMILES, hydrogens last

## CC(=O)OCC[SiH3]

Double bond: C2=O3

Angles: C1–C2–O3 125°, C1–C2–O4 111°, O3–C2–O4 124°, C2–O4–C5 115°, O4–C5–C6 112°, C5–C6–Si7 113°

atom x y z
C1 -1.021 -1.164 -2.792
C2 -0.290 -0.328 -1.785
O3 0.846 0.063 -1.894
O4 -1.069 -0.066 -0.720
C5 -0.448 0.705 0.326
C6 0.418 -0.157 1.221
Si7 1.172 0.803 2.642
H8 -1.958 -0.684 -3.061
H9 -1.259 -2.130 -2.352
H10 -0.398 -1.299 -3.669
H11 -1.285 1.132 0.875
H12 0.132 1.505 -0.131
H13 -0.180 -0.976 1.627
H14 1.225 -0.596 0.631
H15 1.954 -0.105 3.504
H16 0.105 1.431 3.450
H17 2.057 1.868 2.130

## C=C(C)/C=C/C=C/C1CCC1

Double bonds: C1=C2, C4=C5, C6=C7

Angles: C1–C2–C3 121°, C1–C2–C4 120°, C3–C2–C4 119°, C2–C4–C5 125°, C4–C5–C6 123°, C5–C6–C7 124°, C6–C7–C8 125°, C7–C8–C9 119°, C7–C8–C11 119°, C9–C8–C11 87°, C8–C9–C10 88°, C9–C10–C11 88°, C8–C11–C10 88°

atom x y z
C1 4.560 -0.166 1.976
C2 3.220 -0.205 2.050
C3 2.516 -0.437 3.355
C4 2.420 -0.028 0.846
C5 1.074 -0.055 0.795
C6 0.320 0.107 -0.430
C7 -1.021 0.075 -0.491
C8 -1.817 0.217 -1.733
C9 -2.977 1.247 -1.772
C10 -3.784 0.243 -2.622
C11 -2.870 -0.871 -2.071
H12 5.177 -0.301 2.854
H13 5.061 0.005 1.033
H14 3.235 -0.575 4.159
H15 1.877 0.411 3.608
H16 1.879 -1.320 3.304
H17 2.971 0.133 -0.076
H18 0.503 -0.214 1.703
H19 0.888 0.257 -1.343
H20 -1.582 -0.076 0.429
H21 -1.158 0.371 -2.590
H22 -2.765 2.231 -2.185
H23 -3.414 1.361 -0.780
H24 -4.853 0.164 -2.443
H25 -3.612 0.401 -3.687
H26 -2.568 -1.679 -2.733
H27 -3.280 -1.294 -1.153